**Electron affinities of radicals (computed, gas phase, 298.15 K, machine-learned potential, ±2 kJ/mol)**

radical: anion; electron affinity (kJ/mol)
C#CCCC(COC(C)=O)NC([CH2])=O: C#CCCC(COC(C)=O)NC([CH2-])=O; 181.3
C#CCCC([CH]C(C)=O)C(C)C: C#CCCC([CH-]C(C)=O)C(C)C; 188.2
C#CCCC(CC([CH2])=O)C(C)C: C#CCCC(CC([CH2-])=O)C(C)C; 199.6
C#CCCC(COC([CH2])=O)NC(C)=O: C#CCCC(COC([CH2-])=O)NC(C)=O; 241.6
C#CCCC(COC(C)=O)[N]C(C)=O: C#CCCC(COC(C)=O)[N-]C(C)=O; 295.9
[C]#CCCC(CC(C)=O)C(C)C: [C-]#CCCC(CC(C)=O)C(C)C; 316.5
[C]#CCCC(COC(C)=O)NC(C)=O: [C-]#CCCC(COC(C)=O)NC(C)=O; 350.4